**Conformers (computed, gas phase, atoms numbered as in the SMILES, hydrogens last, from a machine-learned potential, ±0.4 kJ/mol)**

NC(=O)c1cc2c(c(C(N)=O)c1)CCCC2

| conformer | shape | ΔE (kJ/mol) |
| --- | --- | --- |
| 1 | H17-N1-C2-O3 159°; N1-C2-C4-C5 -21°; C7-C8-C9-N10 -141°; C8-C9-N10-H20 11° | 0.00 |
| 2 | H17-N1-C2-O3 -10°; N1-C2-C4-C5 -159°; C7-C8-C9-N10 -138°; C8-C9-N10-H20 20° | 1.17 |
| 3 | H17-N1-C2-O3 -160°; N1-C2-C4-C5 20°; C7-C8-C9-N10 134°; C8-C9-N10-H20 178° | 2.22 |
| 4 | H17-N1-C2-O3 -160°; N1-C2-C4-C5 14°; C7-C8-C9-N10 -136°; C8-C9-N10-H20 6° | 4.12 |
| 5 | H17-N1-C2-O3 -162°; N1-C2-C4-C5 -162°; C7-C8-C9-N10 -47°; C8-C9-N10-H20 -14° | 5.65 |

CN[C@]1(Cl)CCc2nccc(C#N)c21

| conformer | shape | ΔE (kJ/mol) |
| --- | --- | --- |
| 1 | C1-N2-C3-Cl4 65° | 0.00 |
| 2 | C1-N2-C3-Cl4 -62° | 10.03 |
| 3 | C1-N2-C3-Cl4 57° | 11.36 |
| 4 | C1-N2-C3-Cl4 -171° | 20.10 |
| 5 | C1-N2-C3-Cl4 -32° | 24.79 |

CC(=O)N[C@]1(O[C@@]2(C#N)C[C@H](C(C)(C)F)C[C@H]3OCC[C@H]32)CS1

| conformer | shape | ΔE (kJ/mol) |
| --- | --- | --- |
| 1 | C1-C2-N4-C5 173°; C2-N4-C5-O6 -97°; N4-C5-O6-C7 63°; C5-O6-C7-C8 -70°; C10-C11-C12-C13 60° | 0.00 |
| 2 | C1-C2-N4-C5 -175°; C2-N4-C5-O6 75°; N4-C5-O6-C7 52°; C5-O6-C7-C8 -75°; C10-C11-C12-C13 164° | 0.23 |
| 3 | C1-C2-N4-C5 -174°; C2-N4-C5-O6 74°; N4-C5-O6-C7 53°; C5-O6-C7-C8 -73°; C10-C11-C12-C13 162° | 0.31 |
| 4 | C1-C2-N4-C5 -177°; C2-N4-C5-O6 76°; N4-C5-O6-C7 77°; C5-O6-C7-C8 -18°; C10-C11-C12-C13 162° | 2.82 |
| 5 | C1-C2-N4-C5 174°; C2-N4-C5-O6 -100°; N4-C5-O6-C7 59°; C5-O6-C7-C8 -71°; C10-C11-C12-C13 53° | 8.95 |

C[C@H](C[N+](=O)[O-])c1c[nH]cc1C(=O)O

| conformer | shape | ΔE (kJ/mol) |
| --- | --- | --- |
| 1 | C1-C2-C3-N4 177°; C2-C3-N4-O5 115°; C1-C2-C7-C8 -120°; C10-C11-C12-O13 -176°; C11-C12-O14-H24 -179° | 0.00 |
| 2 | C1-C2-C3-N4 -73°; C2-C3-N4-O5 -100°; C1-C2-C7-C8 21°; C10-C11-C12-O13 178°; C11-C12-O14-H24 179° | 0.32 |
| 3 | C1-C2-C3-N4 -68°; C2-C3-N4-O5 83°; C1-C2-C7-C8 20°; C10-C11-C12-O13 178°; C11-C12-O14-H24 180° | 0.39 |
| 4 | C1-C2-C3-N4 56°; C2-C3-N4-O5 -125°; C1-C2-C7-C8 15°; C10-C11-C12-O13 177°; C11-C12-O14-H24 180° | 2.53 |
| 5 | C1-C2-C3-N4 -72°; C2-C3-N4-O5 76°; C1-C2-C7-C8 25°; C10-C11-C12-O13 -1°; C11-C12-O14-H24 179° | 8.17 |